**Calculated bond dissociation enthalpy by substituent (isolated molecules, 298.15 K, from a machine-learned potential, ±2 kJ/mol)**

substituent: molecule, product, bond dissociation enthalpy (kJ/mol)
acetyl: CC(=O)C=C=CCc1ccc(N)cc1, CC(=O)C=C=C[CH]c1ccc(N)cc1 + [H], 333.5
4-fluorophenyl: Nc1ccc(CC=C=Cc2ccc(F)cc2)cc1, Nc1ccc([CH]C=C=Cc2ccc(F)cc2)cc1 + [H], 331.2
H: C=C=CCc1ccc(N)cc1, C=C=C[CH]c1ccc(N)cc1 + [H], 332.9
methylsulfonyl: CS(=O)(=O)C=C=CCc1ccc(N)cc1, CS(=O)(=O)C=C=C[CH]c1ccc(N)cc1 + [H], 339.0
amino: NC=C=CCc1ccc(N)cc1, NC=C=C[CH]c1ccc(N)cc1 + [H], 327.4

dimethylamino: CSc1cscc1N(C)C, CSc1cs[c]c1N(C)C + [H], 489.4
ethynyl: C#Cc1cscc1SC, C#Cc1[c]scc1SC + [H], 494.1
benzyl: CSc1cscc1Cc1ccccc1, CSc1cs[c]c1Cc1ccccc1 + [H], 489.8
hydroxymethyl: CSc1cscc1CO, CSc1cs[c]c1CO + [H], 490.0
acetoxy: CSc1cscc1OC(C)=O, CSc1cs[c]c1OC(C)=O + [H], 494.4